Calculated bonds broken and formed (gas phase, 298.15 K, bond dissociation enthalpies in kcal/mol, ±0.6 kcal/mol):

N#CCOCBr + S -> N#CCS + OCBr: ΔH -4.0 kcal/mol
  broken: C-O in N#CCOCBr 74.5, S-H in S 90.9
  formed: C-S in N#CCS 64.4, O-H in OCBr 105.0

CC(=O)Oc1cccc(C=CCC(N)=O)c1 + F -> CC(=O)F + NC(=O)CC=Cc1cccc(O)c1: ΔH 5.0 kcal/mol
  broken: C-O in CC(=O)Oc1cccc(C=CCC(N)=O)c1 78.4, F-H in F 136.3
  formed: C-F in CC(=O)F 121.7, O-H in NC(=O)CC=Cc1cccc(O)c1 88.0

CS(=O)(=O)CC=CC(=O)CC(F)(F)F + Br -> CS(=O)(=O)CC=CBr + O=CCC(F)(F)F: ΔH 12.3 kcal/mol
  broken: C-C in CS(=O)(=O)CC=CC(=O)CC(F)(F)F 96.4, Br-H in Br 87.2
  formed: C-Br in CS(=O)(=O)CC=CBr 81.3, C-H in O=CCC(F)(F)F 90.0

O=[N+]([O-])C=Cc1ccncc1 + [H][H] -> C=Cc1ccncc1 + O=[NH+][O-]: ΔH -6.9 kcal/mol
  broken: C-N in O=[N+]([O-])C=Cc1ccncc1 70.5, H-H in [H][H] 104.1
  formed: C-H in C=Cc1ccncc1 111.1, N-H in O=[NH+][O-] 70.4